Calculated acidities (gas phase, 298.15 K, from a machine-learned potential, ±2 kJ/mol)

**propargylcyclohexane (C#CCC1CCCCC1)**

{"ion_formed": "[C-]#CCC1CCCCC1", "atom": "C", "deprotonation_enthalpy_kj_per_mol": 1589}

**C=CCCNC(C)=O**

{"ion_formed": "C=CCC[N-]C(C)=O", "atom": "N", "deprotonation_enthalpy_kj_per_mol": 1501}
{"ion_formed": "C=CCCNC([CH2-])=O", "atom": "C", "deprotonation_enthalpy_kj_per_mol": 1572}

**CC#CCC(=O)N(C)CC=O**

{"ion_formed": "CC#CCC(=O)N(C)[CH-]C=O", "atom": "C", "deprotonation_enthalpy_kj_per_mol": 1449}
{"ion_formed": "CC#C[CH-]C(=O)N(C)CC=O", "atom": "C", "deprotonation_enthalpy_kj_per_mol": 1488}

**O=C(O)Cc1ccnc(O)c1**

{"ion_formed": "O=C([O-])Cc1ccnc(O)c1", "atom": "O", "deprotonation_enthalpy_kj_per_mol": 1406}
{"ion_formed": "O=C(O)Cc1ccnc([O-])c1", "atom": "O", "deprotonation_enthalpy_kj_per_mol": 1417}
{"ion_formed": "O=C(O)[CH-]c1ccnc(O)c1", "atom": "C", "deprotonation_enthalpy_kj_per_mol": 1435}